**Isomers (computed, isolated molecules, 298.15 K)**

C13H16N4O4S (±0.3 kcal/mol)

isomer	enthalpy above the lowest of these (kcal/mol)
NS(=O)(=O)c1ncnc2c1O[C@H](C(=O)N[C@]13CCC[C@H]1C3)C2	0.2
NS(=O)(=O)c1ncnc2c1O[C@H](C(=O)N[C@@]13CCC[C@@H]1C3)C2	0.0

C7H10O2 (±0.19 kcal/mol)

isomer	enthalpy above the lowest of these (kcal/mol)
C=C(C)C(=O)/C=C\CO	0.1
C=C(C)C(=O)/C=C/CO	0.0

C8H16N2 (±0.2 kcal/mol)

isomer	enthalpy above the lowest of these (kcal/mol)
C1CNC[C@H]2CCN[C@@H]2C1	0.6
C1CNC[C@H]2CCN[C@H]2C1	0.0

C13H21BO5S (±0.3 kcal/mol)

isomer	enthalpy above the lowest of these (kcal/mol)
CO[C@]1(C)[C@H]2C[C@H]2[C@H](C=O)[C@H]1O[C@H]1SCC[C@H]1B(O)O	1.7
CO[C@]1(C)[C@H]2C[C@H]2[C@H](C=O)[C@@H]1O[C@H]1SCC[C@H]1B(O)O	0.0

C11H23N5O (±0.7 kcal/mol)

isomer	enthalpy above the lowest of these (kcal/mol)
CC(=O)N[C@]12CNCC[C@@]1(N(C)C)NCNC2	5.1
NCN(N)[C@]12CNCC[C@@H]1CC[C@@H](C(N)=O)C2	0.0

C7H7NO3 (±0.2 kcal/mol)

isomer	enthalpy above the lowest of these (kcal/mol)
C#C/C=C\O[C@H](C=C)[N+](=O)[O-]	0.4
C#C/C=C/O[C@H](C=C)[N+](=O)[O-]	0.0

C14H15NO (±0.3 kcal/mol)

isomer	enthalpy above the lowest of these (kcal/mol)
N#C[C@H]1CCC(=O)[C@@H](Cc2ccccc2)C1	0.6
N#C[C@H]1CCC(=O)[C@H](Cc2ccccc2)C1	0.0

C11H12BFO3 (±0.3 kcal/mol)

isomer	enthalpy above the lowest of these (kcal/mol)
C=C[C@H](O/C=C/c1ccc(F)cc1)B(O)O	0.6
C=C[C@H](O/C=C\c1ccc(F)cc1)B(O)O	0.0